# Effects of one substituent, computed (gas phase, 298.15 K, ±0.5 kcal/mol)

## Bond dissociation enthalpy

{"substituent": "methoxy", "molecule": "COC1CCCCN1", "product": "COC1C[CH]CCN1 + [H]", "bond_dissociation_enthalpy_kcal_per_mol": 98.6}
{"substituent": "isopropyl", "molecule": "CC(C)C1CCCCN1", "product": "CC(C)C1C[CH]CCN1 + [H]", "bond_dissociation_enthalpy_kcal_per_mol": 99.0}
{"substituent": "acetoxy", "molecule": "CC(=O)OC1CCCCN1", "product": "CC(=O)OC1C[CH]CCN1 + [H]", "bond_dissociation_enthalpy_kcal_per_mol": 99.5}
{"substituent": "cyano", "molecule": "N#CC1CCCCN1", "product": "N#CC1C[CH]CCN1 + [H]", "bond_dissociation_enthalpy_kcal_per_mol": 99.7}
{"substituent": "trifluoromethyl", "molecule": "FC(F)(F)C1CCCCN1", "product": "FC(F)(F)C1C[CH]CCN1 + [H]", "bond_dissociation_enthalpy_kcal_per_mol": 99.9}

## Deprotonation enthalpy

{"substituent": "trifluoromethyl", "molecule": "N#CCNC(=O)C(N)C(F)(F)F", "product": "N#C[CH-]NC(=O)C(N)C(F)(F)F", "deprotonation_enthalpy_kcal_per_mol": 351.7}
{"substituent": "bromo", "molecule": "N#CCNC(=O)C(N)Br", "product": "N#C[CH-]NC(=O)C(N)Br", "deprotonation_enthalpy_kcal_per_mol": 357.1}
{"substituent": "mercapto", "molecule": "N#CCNC(=O)C(N)S", "product": "N#C[CH-]NC(=O)C(N)S", "deprotonation_enthalpy_kcal_per_mol": 359.0}
{"substituent": "fluoro", "molecule": "N#CCNC(=O)C(N)F", "product": "N#C[CH-]NC(=O)C(N)F", "deprotonation_enthalpy_kcal_per_mol": 359.9}
{"substituent": "isopropyl", "molecule": "CC(C)C(N)C(=O)NCC#N", "product": "CC(C)C(N)C(=O)N[CH-]C#N", "deprotonation_enthalpy_kcal_per_mol": 362.7}

## Proton affinity

{"substituent": "fluoro", "molecule": "O=C(NCF)OCF", "product": "O=C(NCF)[OH+]CF", "proton_affinity_kcal_per_mol": 167.3}
{"substituent": "mercapto", "molecule": "O=C(NCF)OCS", "product": "O=C(NCF)[OH+]CS", "proton_affinity_kcal_per_mol": 171.3}
{"substituent": "ethynyl", "molecule": "C#CCOC(=O)NCF", "product": "C#CC[OH+]C(=O)NCF", "proton_affinity_kcal_per_mol": 176.0}
{"substituent": "methylthio", "molecule": "CSCOC(=O)NCF", "product": "CSC[OH+]C(=O)NCF", "proton_affinity_kcal_per_mol": 178.1}
{"substituent": "formyl", "molecule": "O=CCOC(=O)NCF", "product": "O=CC[OH+]C(=O)NCF", "proton_affinity_kcal_per_mol": 179.3}